Computed positions (bohr) and forces (hartree/bohr, ±0.00018), distorted molecules. Atoms in the order of the SMILES, hydrogens last

## NC/C=C/C=C/C=C\OC(F)(F)F

Energy above the relaxed shape: 0.0467 hartree

Positions:
N1 -1.306 5.111 7.784
C2 -2.732 4.433 5.599
C3 -1.325 3.921 3.435
C4 -1.277 1.889 1.935
C5 0.508 1.668 -0.186
C6 0.531 -0.518 -1.547
C7 2.105 -0.728 -3.707
C8 2.472 -2.838 -5.041
O9 0.934 -5.008 -4.610
C10 1.182 -7.008 -5.989
F11 -0.297 -8.820 -5.303
F12 0.905 -6.626 -8.514
F13 3.688 -7.857 -5.808
H14 -0.235 3.800 8.243
H15 -2.521 5.611 9.236
H16 -4.271 5.963 5.120
H17 -4.034 2.720 5.975
H18 0.003 5.631 2.885
H19 -2.345 0.258 2.486
H20 1.662 3.266 -0.684
H21 -0.638 -1.969 -1.161
H22 3.519 0.643 -4.174
H23 3.641 -3.037 -6.671

Forces:
N1 -0.0601 0.0856 -0.0059
C2 -0.1097 -0.0078 0.0365
C3 0.0731 0.0428 -0.0643
C4 0.0241 0.0084 0.0015
C5 -0.0321 -0.0259 0.0076
C6 0.0349 0.0736 -0.0072
C7 0.0232 -0.0263 -0.0078
C8 -0.0224 -0.0215 -0.0094
O9 -0.0158 0.0406 0.0255
C10 0.0664 -0.0156 -0.0395
F11 -0.0122 -0.0063 0.0079
F12 -0.0069 0.0028 0.0136
F13 -0.0241 0.0003 -0.0002
H14 0.0542 -0.0669 0.0293
H15 0.0182 -0.0085 -0.0140
H16 0.0327 -0.0192 0.0116
H17 0.0158 0.0172 -0.0041
H18 -0.0238 -0.0362 0.0082
H19 -0.0070 -0.0079 -0.0027
H20 0.0033 0.0022 -0.0003
H21 -0.0387 -0.0466 0.0170
H22 -0.0017 0.0141 0.0004
H23 0.0086 0.0010 -0.0038

Bond to hydrogen, length, relaxed length, force on H away from its neighbour:
N1–H14 1.754 1.910 0.0908
N1–H15 1.958 1.910 -0.0238
C2–H16 2.222 2.064 -0.0384
C2–H17 2.184 2.070 -0.0236
C3–H18 2.234 2.050 -0.0439
C4–H19 2.026 2.052 0.0093
C5–H20 2.033 2.051 0.0037
C6–H21 1.903 2.046 0.0628
C7–H22 2.024 2.043 0.0083
C8–H23 2.016 2.038 0.0080

## C=C(CO/C=C\c1cccs1)[Si](C)(C)C

Energy above the relaxed shape: 0.0970 hartree

Positions:
C1 -5.159 -2.144 -3.432
C2 -2.691 -1.901 -2.530
C3 -1.651 -3.957 -1.030
O4 -0.330 -2.935 1.206
C5 -2.000 -1.959 3.053
C6 -1.159 -0.688 4.827
C7 1.280 0.124 5.439
C8 3.397 -0.451 4.533
C9 5.568 0.765 5.524
C10 4.997 2.354 7.526
S11 1.903 2.060 8.118
Si12 -0.774 0.864 -3.522
C13 -2.128 2.279 -6.459
C14 -0.697 3.372 -0.932
C15 2.615 -0.361 -4.160
H16 -5.958 -0.793 -4.549
H17 -6.186 -3.793 -2.925
H18 -3.000 -5.210 -0.382
H19 -0.139 -5.001 -1.879
H20 -3.877 -2.483 2.819
H21 -2.821 -0.049 6.371
H22 3.643 -1.692 2.916
H23 7.562 0.567 4.688
H24 6.278 3.385 8.856
H25 -2.093 1.187 -7.930
H26 -3.869 3.164 -5.955
H27 -0.833 3.908 -6.865
H28 0.179 2.515 0.806
H29 0.525 4.823 -1.384
H30 -2.543 3.804 -0.440
H31 3.425 -1.314 -2.521
H32 3.707 1.340 -4.757
H33 2.456 -1.789 -5.595

Forces:
C1 0.0763 -0.0211 0.0464
C2 -0.0598 0.0060 -0.0377
C3 0.0435 0.0247 0.0298
O4 -0.0250 0.0039 0.0067
C5 0.0086 -0.0799 -0.1234
C6 -0.0470 0.0883 0.1555
C7 -0.0669 0.0448 0.0837
C8 0.1328 -0.0385 -0.0847
C9 0.0460 0.0143 -0.0003
C10 0.0266 -0.0158 -0.0019
S11 -0.0417 0.0104 0.0043
Si12 0.0285 0.0031 0.0110
C13 0.0351 0.0786 0.0901
C14 0.0239 -0.0722 0.0115
C15 -0.0218 0.0218 0.0089
H16 -0.0223 0.0331 -0.0294
H17 -0.0124 -0.0104 0.0015
H18 -0.0326 -0.0291 0.0117
H19 0.0058 -0.0046 -0.0136
H20 -0.0314 -0.0071 -0.0042
H21 0.0473 -0.0168 -0.0435
H22 -0.0043 0.0012 0.0026
H23 -0.0363 0.0013 0.0158
H24 -0.0159 -0.0108 -0.0194
H25 -0.0088 -0.0649 -0.0861
H26 -0.0183 0.0007 -0.0053
H27 -0.0087 -0.0113 0.0017
H28 -0.0089 0.0030 -0.0158
H29 0.0164 0.0401 -0.0135
H30 -0.0341 0.0210 0.0078
H31 0.0013 0.0079 0.0017
H32 -0.0011 -0.0192 0.0024
H33 0.0048 -0.0023 -0.0144

Bond to hydrogen, length, relaxed length, force on H away from its neighbour:
C1–H16 1.926 2.047 0.0495
C1–H17 2.008 2.051 0.0153
C3–H18 1.952 2.070 0.0451
C3–H19 2.024 2.058 0.0124
C5–H20 1.963 2.048 0.0324
C6–H21 2.357 2.042 -0.0664
C8–H22 2.053 2.035 -0.0033
C9–H23 2.171 2.040 -0.0395
C10–H24 2.115 2.033 -0.0271
C13–H25 1.832 2.061 0.1076
C13–H26 2.017 2.063 0.0148
C13–H27 2.120 2.062 -0.0143
C14–H28 2.127 2.061 -0.0178
C14–H29 1.950 2.063 0.0432
C14–H30 1.959 2.063 0.0387
C15–H31 2.062 2.061 -0.0018
C15–H32 2.108 2.062 -0.0167
C15–H33 2.031 2.061 0.0114